# Reaction thermochemistry, calculated (gas phase, 298.15 K, ±3 kJ/mol)

reaction: type | ΔH (kJ/mol) | ΔG (kJ/mol)
- CC(=O)NCN=CCC(C)(C)C + chlorine, ClCl ⇌ CC(C)(C)CC=NCNC(=O)CCl + hydrogen chloride, Cl: chlorination of a saturated carbon | -107.0 | -102.9
- CC(=O)NCN=CCC(C)(C)C + methane, C ⇌ isobutane, CC(C)C + CCC=NCNC(C)=O: exchange of groups with methane | 23.5 | 12.4